# Computed interaction energies (isolated molecules, molecules kept rigid in the shapes that they have in contact, zero with the same shapes far apart, ±0.4 kJ/mol)

## CCSSC[SiH3] and Fc1ccccc1, Si···C

{"distance_angstrom": 3.37, "interaction_energy_kj_per_mol": -11}
{"distance_angstrom": 3.57, "interaction_energy_kj_per_mol": -20}
{"distance_angstrom": 3.77, "interaction_energy_kj_per_mol": -22}
{"distance_angstrom": 3.97, "interaction_energy_kj_per_mol": -21}
{"distance_angstrom": 4.17, "interaction_energy_kj_per_mol": -18}
{"distance_angstrom": 4.47, "interaction_energy_kj_per_mol": -14}
{"distance_angstrom": 4.77, "interaction_energy_kj_per_mol": -11}
{"distance_angstrom": 5.27, "interaction_energy_kj_per_mol": -6}
{"distance_angstrom": 5.77, "interaction_energy_kj_per_mol": -4}
{"distance_angstrom": 6.77, "interaction_energy_kj_per_mol": -2}
{"distance_angstrom": 7.77, "interaction_energy_kj_per_mol": -1}
{"distance_angstrom": 9.77, "interaction_energy_kj_per_mol": 0}

## CCCC(N)=O and FC(F)F, O···H

{"distance_angstrom": 1.72, "interaction_energy_kj_per_mol": -11}
{"distance_angstrom": 1.92, "interaction_energy_kj_per_mol": -23}
{"distance_angstrom": 2.12, "interaction_energy_kj_per_mol": -25}
{"distance_angstrom": 2.32, "interaction_energy_kj_per_mol": -24}
{"distance_angstrom": 2.52, "interaction_energy_kj_per_mol": -21}
{"distance_angstrom": 2.82, "interaction_energy_kj_per_mol": -17}
{"distance_angstrom": 3.12, "interaction_energy_kj_per_mol": -13}
{"distance_angstrom": 3.62, "interaction_energy_kj_per_mol": -9}
{"distance_angstrom": 4.12, "interaction_energy_kj_per_mol": -6}
{"distance_angstrom": 5.12, "interaction_energy_kj_per_mol": -3}
{"distance_angstrom": 6.12, "interaction_energy_kj_per_mol": -2}
{"distance_angstrom": 8.12, "interaction_energy_kj_per_mol": -1}

## C=CC(=C)C=C and CNC, C···N

{"distance_angstrom": 3.05, "interaction_energy_kj_per_mol": -6}
{"distance_angstrom": 3.25, "interaction_energy_kj_per_mol": -12}
{"distance_angstrom": 3.45, "interaction_energy_kj_per_mol": -14}
{"distance_angstrom": 3.65, "interaction_energy_kj_per_mol": -13}
{"distance_angstrom": 3.85, "interaction_energy_kj_per_mol": -11}
{"distance_angstrom": 4.15, "interaction_energy_kj_per_mol": -9}
{"distance_angstrom": 4.45, "interaction_energy_kj_per_mol": -6}
{"distance_angstrom": 4.95, "interaction_energy_kj_per_mol": -4}
{"distance_angstrom": 5.45, "interaction_energy_kj_per_mol": -2}
{"distance_angstrom": 6.45, "interaction_energy_kj_per_mol": -1}
{"distance_angstrom": 7.45, "interaction_energy_kj_per_mol": 0}
{"distance_angstrom": 9.45, "interaction_energy_kj_per_mol": 0}

## Fc1ccno1 and Clc1ccccc1, C···Cl

{"distance_angstrom": 3.36, "interaction_energy_kj_per_mol": -11}
{"distance_angstrom": 3.56, "interaction_energy_kj_per_mol": -18}
{"distance_angstrom": 3.76, "interaction_energy_kj_per_mol": -20}
{"distance_angstrom": 3.96, "interaction_energy_kj_per_mol": -19}
{"distance_angstrom": 4.16, "interaction_energy_kj_per_mol": -17}
{"distance_angstrom": 4.46, "interaction_energy_kj_per_mol": -13}
{"distance_angstrom": 4.76, "interaction_energy_kj_per_mol": -10}
{"distance_angstrom": 5.26, "interaction_energy_kj_per_mol": -6}
{"distance_angstrom": 5.76, "interaction_energy_kj_per_mol": -4}
{"distance_angstrom": 6.76, "interaction_energy_kj_per_mol": -2}
{"distance_angstrom": 7.76, "interaction_energy_kj_per_mol": -1}
{"distance_angstrom": 9.76, "interaction_energy_kj_per_mol": 0}

## CN(C)CC=O and CC=O, O···C

{"distance_angstrom": 2.51, "interaction_energy_kj_per_mol": -13}
{"distance_angstrom": 2.71, "interaction_energy_kj_per_mol": -20}
{"distance_angstrom": 2.91, "interaction_energy_kj_per_mol": -22}
{"distance_angstrom": 3.11, "interaction_energy_kj_per_mol": -21}
{"distance_angstrom": 3.31, "interaction_energy_kj_per_mol": -19}
{"distance_angstrom": 3.61, "interaction_energy_kj_per_mol": -16}
{"distance_angstrom": 3.91, "interaction_energy_kj_per_mol": -12}
{"distance_angstrom": 4.41, "interaction_energy_kj_per_mol": -8}
{"distance_angstrom": 4.91, "interaction_energy_kj_per_mol": -6}
{"distance_angstrom": 5.91, "interaction_energy_kj_per_mol": -3}
{"distance_angstrom": 6.91, "interaction_energy_kj_per_mol": -2}
{"distance_angstrom": 8.91, "interaction_energy_kj_per_mol": -1}

## C=CCOC and C, C···C

{"distance_angstrom": 3.26, "interaction_energy_kj_per_mol": -2}
{"distance_angstrom": 3.46, "interaction_energy_kj_per_mol": -6}
{"distance_angstrom": 3.66, "interaction_energy_kj_per_mol": -7}
{"distance_angstrom": 3.86, "interaction_energy_kj_per_mol": -7}
{"distance_angstrom": 4.06, "interaction_energy_kj_per_mol": -6}
{"distance_angstrom": 4.36, "interaction_energy_kj_per_mol": -4}
{"distance_angstrom": 4.66, "interaction_energy_kj_per_mol": -3}
{"distance_angstrom": 5.16, "interaction_energy_kj_per_mol": -2}
{"distance_angstrom": 5.66, "interaction_energy_kj_per_mol": -1}
{"distance_angstrom": 6.66, "interaction_energy_kj_per_mol": 0}
{"distance_angstrom": 7.66, "interaction_energy_kj_per_mol": 0}
{"distance_angstrom": 9.66, "interaction_energy_kj_per_mol": 0}